**Conformers (computed, gas phase, atoms numbered as in the SMILES, hydrogens last, machine-learned potential, ±0.1 kcal/mol)**

O=[N+]([O-])c1ccc(COCOCC2CC2)cc1

conformer,shape,relative energy (kcal/mol)
1,O1-N2-C4-C5 -1°; C6-C7-C8-O9 -168°; C7-C8-O9-C10 174°; C8-O9-C10-O11 -63°; O9-C10-O11-C12 -67°,0.00
2,O1-N2-C4-C5 -179°; C6-C7-C8-O9 -134°; C7-C8-O9-C10 85°; C8-O9-C10-O11 -70°; O9-C10-O11-C12 -73°,0.09
3,O1-N2-C4-C5 1°; C6-C7-C8-O9 49°; C7-C8-O9-C10 70°; C8-O9-C10-O11 63°; O9-C10-O11-C12 69°,0.14
4,O1-N2-C4-C5 1°; C6-C7-C8-O9 122°; C7-C8-O9-C10 -68°; C8-O9-C10-O11 -63°; O9-C10-O11-C12 -62°,0.23
5,O1-N2-C4-C5 178°; C6-C7-C8-O9 113°; C7-C8-O9-C10 -177°; C8-O9-C10-O11 64°; O9-C10-O11-C12 67°,0.56

O=C(O)C[C@@H]1N[C@@H]1C(=O)O

conformer,shape,relative energy (kcal/mol)
1,O1-C2-O3-H11 -1°; O1-C2-C4-C5 -14°; C2-C4-C5-N6 150°; N6-C7-C8-O9 -19°; C7-C8-O10-H17 179°,0.00
2,O1-C2-O3-H11 0°; O1-C2-C4-C5 121°; C2-C4-C5-N6 161°; N6-C7-C8-O9 -18°; C7-C8-O10-H17 179°,0.74
3,O1-C2-O3-H11 0°; O1-C2-C4-C5 -10°; C2-C4-C5-N6 -87°; N6-C7-C8-O9 -15°; C7-C8-O10-H17 180°,0.91